Calculated positions (Å) and forces (eV/Å, ±0.009), a distorted molecule. Atoms in the order of the SMILES, hydrogens last

**O=C(CCCl)OC(=O)CCc1ccccc1**

Energy above the relaxed shape: 0.856 eV

atom	x (Å)	y (Å)	z (Å)	Fx (eV/Å)	Fy (eV/Å)	Fz (eV/Å)
O1	2.863	0.703	2.534	1.744	-0.230	1.899
C2	2.025	0.486	1.760	-1.408	0.136	-1.890
C3	1.413	1.535	0.888	-1.979	-1.588	-1.481
C4	0.761	2.615	1.682	1.348	1.211	-0.618
Cl5	0.185	3.901	0.561	-0.050	-0.190	0.197
O6	1.597	-0.828	1.431	1.239	0.297	0.454
C7	0.303	-1.064	1.667	0.491	-2.297	-1.462
O8	-0.404	-0.291	2.212	-1.254	1.016	0.976
C9	-0.096	-2.426	1.044	-2.489	1.801	2.789
C10	-1.341	-2.173	0.181	0.742	-2.043	-0.602
C11	-1.077	-1.158	-0.862	1.141	0.134	-1.848
C12	-1.697	0.084	-0.819	-1.062	-0.387	1.554
C13	-1.456	1.060	-1.704	1.920	1.948	-3.511
C14	-0.491	0.859	-2.801	-3.007	0.744	3.550
C15	0.105	-0.321	-2.844	2.576	-3.901	-1.326
C16	-0.157	-1.364	-1.929	-0.996	-0.071	1.491
H17	2.162	1.935	0.237	0.658	0.267	-0.223
H18	0.656	1.024	0.214	0.803	0.805	0.711
H19	-0.057	2.266	2.238	-1.012	-0.351	0.723
H20	1.526	3.084	2.300	-0.335	0.032	0.199
H21	0.696	-2.823	0.541	2.048	-0.981	-1.446
H22	-0.370	-3.091	1.893	0.211	0.321	-0.538
H23	-2.147	-1.906	0.826	-0.604	0.321	0.288
H24	-1.585	-3.158	-0.298	-0.008	0.815	0.368
H25	-2.408	0.287	-0.027	0.013	-0.094	0.097
H26	-1.907	2.055	-1.678	-0.097	-0.512	0.348
H27	-0.274	1.614	-3.466	0.300	1.530	-1.293
H28	0.851	-0.604	-3.645	-0.914	0.679	0.868
H29	0.322	-2.350	-1.982	-0.019	0.588	-0.276